Binding of pairs of molecules (calculated, gas phase, best geometry found, against the relaxed molecules far apart, ±0.1 kcal/mol)

| pair | energy gained on contact (kcal/mol) | closest contact |
| --- | --- | --- |
| [Br-] with CC(C)C | 6.2 | Br···H 2.98 Å |
| C#CCN=C=O with c1ccoc1 | 5.8 | H···O 2.76 Å |
| CP(C)/C=C/Br with CN(C)C | 2.7 | H···H 2.63 Å |
| OC=O with CS(C)=O | 9.5 | H···O 1.68 Å |
| CP(C)CCBr with c1ccsc1 | 3.4 | H···C 2.98 Å |
| CSCO[SiH3] with CC=O | 4.9 | H···O 2.50 Å |
| O=C1OC[C@@H]1Br with CC#N | 7.0 | H···N 2.36 Å |
| C#C[C@@H](Br)CO with N | 4.9 | O···H 2.27 Å |

15
[Br-] and CC(C)C, energy gained on contact 6.2 kcal/mol
Br -0.9498 -3.2577 -0.8840
C -1.2353 0.6627 -0.3898
C 0.1824 0.6267 0.1694
C 1.1509 0.1022 -0.8845
C 0.2342 -0.2519 1.4143
H -1.5436 -0.3480 -0.6657
H -1.2904 1.2969 -1.2778
H -1.9389 1.0520 0.3496
H 0.4790 1.6465 0.4448
H 0.8677 -0.9142 -1.1656
H 2.1745 0.0858 -0.5032
H 1.1322 0.7279 -1.7800
H -0.4455 0.1192 2.1849
H -0.0596 -1.2705 1.1530
H 1.2422 -0.2777 1.8346

18
C#CCN=C=O and c1ccoc1, energy gained on contact 5.8 kcal/mol
C -0.1304 2.1527 2.0510
C -0.8282 1.5264 1.2957
C -1.6680 0.7701 0.3674
N -1.6698 1.3322 -0.9694
C -0.7710 1.6258 -1.7184
O -0.0047 1.9527 -2.5391
H 0.4819 2.7049 2.7197
H -2.6954 0.7698 0.7219
H -1.3252 -0.2643 0.3274
C 1.4431 -0.5590 -0.5876
C 1.3711 -1.2343 0.6741
C 0.5554 -2.2990 0.4831
O 0.1098 -2.3381 -0.8023
C 0.6646 -1.2713 -1.4379
H 1.9938 0.3331 -0.8272
H 1.8547 -0.9577 1.5935
H 0.2079 -3.0879 1.1236
H 0.4106 -1.1562 -2.4754